Computed enthalpies of isomers of C11H13F3N4O (isolated molecules, 298.15 K, ±0.04 eV)

isomer: ΔH relative to the lowest isomer listed (eV)
CC(=O)Nc1nnc2c(n1)[C@@H](C(F)(F)F)CCCC2: 0.000
FC(F)(F)O[C@@]12CCN[C@]1(Cc1ncncn1)CC2: 0.646
FC(F)(F)Cc1[nH]nnc1NCCCc1ccoc1: 1.625
FC(F)(F)[C@@H]1C[C@H]1NC[C@H]1COc2nncnc2C1: 2.161
FC(F)(F)[C@@H]1C[C@@H]2OCC[C@@]21NCc1nccnn1: 2.318